# Bond dissociation enthalpy by substituent (computed, isolated molecules, 298.15 K, ±0.5 kcal/mol)

| substituent | molecule | product | bond dissociation enthalpy (kcal/mol) |
| --- | --- | --- | --- |
| vinyl | C=CCS(=O)(=O)NCCc1ccccc1 | C=C[CH]S(=O)(=O)NCCc1ccccc1 + [H] | 87.0 |
| ethynyl | C#CCS(=O)(=O)NCCc1ccccc1 | C#C[CH]S(=O)(=O)NCCc1ccccc1 + [H] | 90.7 |
| dimethylamino | CN(C)CS(=O)(=O)NCCc1ccccc1 | CN(C)[CH]S(=O)(=O)NCCc1ccccc1 + [H] | 91.2 |
| mercapto | O=S(=O)(CS)NCCc1ccccc1 | O=S(=O)([CH]S)NCCc1ccccc1 + [H] | 92.6 |
| amino | NCS(=O)(=O)NCCc1ccccc1 | N[CH]S(=O)(=O)NCCc1ccccc1 + [H] | 93.1 |
| methylthio | CSCS(=O)(=O)NCCc1ccccc1 | CS[CH]S(=O)(=O)NCCc1ccccc1 + [H] | 93.5 |
| hydroxy | O=S(=O)(CO)NCCc1ccccc1 | O=S(=O)([CH]O)NCCc1ccccc1 + [H] | 93.6 |
| formyl | O=CCS(=O)(=O)NCCc1ccccc1 | O=C[CH]S(=O)(=O)NCCc1ccccc1 + [H] | 95.8 |
| acetamido | CC(=O)NCS(=O)(=O)NCCc1ccccc1 | CC(=O)N[CH]S(=O)(=O)NCCc1ccccc1 + [H] | 96.3 |
| methoxy | COCS(=O)(=O)NCCc1ccccc1 | CO[CH]S(=O)(=O)NCCc1ccccc1 + [H] | 96.5 |
| cyano | N#CCS(=O)(=O)NCCc1ccccc1 | N#C[CH]S(=O)(=O)NCCc1ccccc1 + [H] | 96.9 |
| methoxycarbonyl | COC(=O)CS(=O)(=O)NCCc1ccccc1 | COC(=O)[CH]S(=O)(=O)NCCc1ccccc1 + [H] | 97.5 |
| chloro | O=S(=O)(CCl)NCCc1ccccc1 | O=S(=O)([CH]Cl)NCCc1ccccc1 + [H] | 97.8 |
| cyclopropyl | O=S(=O)(CC1CC1)NCCc1ccccc1 | O=S(=O)([CH]C1CC1)NCCc1ccccc1 + [H] | 98.4 |
| acetyl | CC(=O)CS(=O)(=O)NCCc1ccccc1 | CC(=O)[CH]S(=O)(=O)NCCc1ccccc1 + [H] | 98.5 |
| bromo | O=S(=O)(CBr)NCCc1ccccc1 | O=S(=O)([CH]Br)NCCc1ccccc1 + [H] | 98.6 |
| carboxy | O=C(O)CS(=O)(=O)NCCc1ccccc1 | O=C(O)[CH]S(=O)(=O)NCCc1ccccc1 + [H] | 98.6 |
| tert-butyl | CC(C)(C)CS(=O)(=O)NCCc1ccccc1 | CC(C)(C)[CH]S(=O)(=O)NCCc1ccccc1 + [H] | 98.8 |
| carbamoyl | NC(=O)CS(=O)(=O)NCCc1ccccc1 | NC(=O)[CH]S(=O)(=O)NCCc1ccccc1 + [H] | 99.1 |
| isopropyl | CC(C)CS(=O)(=O)NCCc1ccccc1 | CC(C)[CH]S(=O)(=O)NCCc1ccccc1 + [H] | 99.3 |
| acetoxy | CC(=O)OCS(=O)(=O)NCCc1ccccc1 | CC(=O)O[CH]S(=O)(=O)NCCc1ccccc1 + [H] | 99.7 |
| nitro | O=[N+]([O-])CS(=O)(=O)NCCc1ccccc1 | O=[N+]([O-])[CH]S(=O)(=O)NCCc1ccccc1 + [H] | 99.9 |
| ethyl | CCCS(=O)(=O)NCCc1ccccc1 | CC[CH]S(=O)(=O)NCCc1ccccc1 + [H] | 100.1 |
| methyl | CCS(=O)(=O)NCCc1ccccc1 | C[CH]S(=O)(=O)NCCc1ccccc1 + [H] | 100.2 |
| hydroxymethyl | O=S(=O)(CCO)NCCc1ccccc1 | O=S(=O)([CH]CO)NCCc1ccccc1 + [H] | 100.3 |
| fluoro | O=S(=O)(CF)NCCc1ccccc1 | O=S(=O)([CH]F)NCCc1ccccc1 + [H] | 100.4 |
| aminomethyl | NCCS(=O)(=O)NCCc1ccccc1 | NC[CH]S(=O)(=O)NCCc1ccccc1 + [H] | 101.5 |
| methylsulfonyl | CS(=O)(=O)CS(=O)(=O)NCCc1ccccc1 | CS(=O)(=O)[CH]S(=O)(=O)NCCc1ccccc1 + [H] | 102.9 |
| trifluoromethyl | O=S(=O)(CC(F)(F)F)NCCc1ccccc1 | O=S(=O)([CH]C(F)(F)F)NCCc1ccccc1 + [H] | 103.0 |
| H | CS(=O)(=O)NCCc1ccccc1 | [CH2]S(=O)(=O)NCCc1ccccc1 + [H] | 104.3 |

| substituent | molecule | product | bond dissociation enthalpy (kcal/mol) |
| --- | --- | --- | --- |
| dimethylamino | CN(C)c1ccccc1C(C)(C)C | CN(C)c1c[c]ccc1C(C)(C)C + [H] | 112.4 |
| tert-butyl | CC(C)(C)c1ccccc1C(C)(C)C | CC(C)(C)c1c[c]ccc1C(C)(C)C + [H] | 112.6 |
| isopropyl | CC(C)c1ccccc1C(C)(C)C | CC(C)c1c[c]ccc1C(C)(C)C + [H] | 112.7 |
| methoxy | COc1ccccc1C(C)(C)C | COc1c[c]ccc1C(C)(C)C + [H] | 112.7 |
| cyclopropyl | CC(C)(C)c1ccccc1C1CC1 | CC(C)(C)c1cc[c]cc1C1CC1 + [H] | 112.7 |
| ethyl | CCc1ccccc1C(C)(C)C | CCc1c[c]ccc1C(C)(C)C + [H] | 112.8 |
| amino | CC(C)(C)c1ccccc1N | CC(C)(C)c1cc[c]cc1N + [H] | 112.8 |
| methyl | Cc1ccccc1C(C)(C)C | Cc1c[c]ccc1C(C)(C)C + [H] | 112.8 |
| aminomethyl | CC(C)(C)c1ccccc1CN | CC(C)(C)c1cc[c]cc1CN + [H] | 112.8 |
| phenyl | CC(C)(C)c1ccccc1-c1ccccc1 | CC(C)(C)c1cc[c]cc1-c1ccccc1 + [H] | 112.8 |
| vinyl | C=Cc1ccccc1C(C)(C)C | C=Cc1c[c]ccc1C(C)(C)C + [H] | 112.9 |
| methylthio | CSc1ccccc1C(C)(C)C | CSc1c[c]ccc1C(C)(C)C + [H] | 112.9 |
| benzyl | CC(C)(C)c1ccccc1Cc1ccccc1 | CC(C)(C)c1cc[c]cc1Cc1ccccc1 + [H] | 112.9 |
| H | tert-butylbenzene, CC(C)(C)c1ccccc1 | CC(C)(C)c1cc[c]cc1 + [H] | 112.9 |
| mercapto | CC(C)(C)c1ccccc1S | CC(C)(C)c1cc[c]cc1S + [H] | 113.0 |
| hydroxymethyl | CC(C)(C)c1ccccc1CO | CC(C)(C)c1cc[c]cc1CO + [H] | 113.0 |
| acetamido | CC(=O)Nc1ccccc1C(C)(C)C | CC(=O)Nc1c[c]ccc1C(C)(C)C + [H] | 113.0 |
| hydroxy | CC(C)(C)c1ccccc1O | CC(C)(C)c1cc[c]cc1O + [H] | 113.0 |
| formyl | CC(C)(C)c1ccccc1C=O | CC(C)(C)c1cc[c]cc1C=O + [H] | 113.1 |
| acetyl | CC(=O)c1ccccc1C(C)(C)C | CC(=O)c1c[c]ccc1C(C)(C)C + [H] | 113.1 |
| carbamoyl | CC(C)(C)c1ccccc1C(N)=O | CC(C)(C)c1cc[c]cc1C(N)=O + [H] | 113.1 |
| ethynyl | C#Cc1ccccc1C(C)(C)C | C#Cc1c[c]ccc1C(C)(C)C + [H] | 113.2 |
| bromo | CC(C)(C)c1ccccc1Br | CC(C)(C)c1cc[c]cc1Br + [H] | 113.2 |
| acetoxy | CC(=O)Oc1ccccc1C(C)(C)C | CC(=O)Oc1c[c]ccc1C(C)(C)C + [H] | 113.2 |
| methoxycarbonyl | COC(=O)c1ccccc1C(C)(C)C | COC(=O)c1c[c]ccc1C(C)(C)C + [H] | 113.2 |
| chloro | CC(C)(C)c1ccccc1Cl | CC(C)(C)c1cc[c]cc1Cl + [H] | 113.3 |
| fluoro | CC(C)(C)c1ccccc1F | CC(C)(C)c1cc[c]cc1F + [H] | 113.3 |
| carboxy | CC(C)(C)c1ccccc1C(=O)O | CC(C)(C)c1cc[c]cc1C(=O)O + [H] | 113.3 |
| methylsulfonyl | CC(C)(C)c1ccccc1S(C)(=O)=O | CC(C)(C)c1cc[c]cc1S(C)(=O)=O + [H] | 113.5 |
| trifluoromethyl | CC(C)(C)c1ccccc1C(F)(F)F | CC(C)(C)c1cc[c]cc1C(F)(F)F + [H] | 113.6 |
| cyano | CC(C)(C)c1ccccc1C#N | CC(C)(C)c1cc[c]cc1C#N + [H] | 113.7 |
| nitro | CC(C)(C)c1ccccc1[N+](=O)[O-] | CC(C)(C)c1cc[c]cc1[N+](=O)[O-] + [H] | 113.8 |

| substituent | molecule | product | bond dissociation enthalpy (kcal/mol) |
| --- | --- | --- | --- |
| tert-butyl | CC(=O)c1cscc1C(C)(C)C | CC(=O)c1cs[c]c1C(C)(C)C + [H] | 116.4 |
| acetyl | CC(=O)c1cscc1C(C)=O | CC(=O)c1[c]scc1C(C)=O + [H] | 116.8 |
| isopropyl | CC(=O)c1cscc1C(C)C | CC(=O)c1cs[c]c1C(C)C + [H] | 117.2 |
| ethyl | CCc1cscc1C(C)=O | CCc1[c]scc1C(C)=O + [H] | 117.6 |
| dimethylamino | CC(=O)c1cscc1N(C)C | CC(=O)c1cs[c]c1N(C)C + [H] | 117.7 |
| cyclopropyl | CC(=O)c1cscc1C1CC1 | CC(=O)c1cs[c]c1C1CC1 + [H] | 117.7 |
| H | CC(=O)c1ccsc1 | CC(=O)c1c[c]sc1 + [H] | 117.8 |
| vinyl | C=Cc1cscc1C(C)=O | C=Cc1[c]scc1C(C)=O + [H] | 117.9 |
| phenyl | CC(=O)c1cscc1-c1ccccc1 | CC(=O)c1cs[c]c1-c1ccccc1 + [H] | 117.9 |
| methyl | CC(=O)c1cscc1C | CC(=O)c1cs[c]c1C + [H] | 117.9 |
| aminomethyl | CC(=O)c1cscc1CN | CC(=O)c1cs[c]c1CN + [H] | 117.9 |
| methoxy | COc1cscc1C(C)=O | COc1[c]scc1C(C)=O + [H] | 118.2 |
| hydroxymethyl | CC(=O)c1cscc1CO | CC(=O)c1cs[c]c1CO + [H] | 118.2 |
| acetamido | CC(=O)Nc1cscc1C(C)=O | CC(=O)Nc1[c]scc1C(C)=O + [H] | 118.3 |
| methoxycarbonyl | COC(=O)c1cscc1C(C)=O | COC(=O)c1[c]scc1C(C)=O + [H] | 118.3 |
| benzyl | CC(=O)c1cscc1Cc1ccccc1 | CC(=O)c1cs[c]c1Cc1ccccc1 + [H] | 118.3 |
| methylthio | CSc1cscc1C(C)=O | CSc1[c]scc1C(C)=O + [H] | 118.6 |
| ethynyl | C#Cc1cscc1C(C)=O | C#Cc1[c]scc1C(C)=O + [H] | 118.7 |
| mercapto | CC(=O)c1cscc1S | CC(=O)c1cs[c]c1S + [H] | 118.9 |
| amino | CC(=O)c1cscc1N | CC(=O)c1cs[c]c1N + [H] | 118.9 |
| acetoxy | CC(=O)Oc1cscc1C(C)=O | CC(=O)Oc1[c]scc1C(C)=O + [H] | 118.9 |
| bromo | CC(=O)c1cscc1Br | CC(=O)c1cs[c]c1Br + [H] | 119.0 |
| cyano | CC(=O)c1cscc1C#N | CC(=O)c1cs[c]c1C#N + [H] | 119.2 |
| trifluoromethyl | CC(=O)c1cscc1C(F)(F)F | CC(=O)c1cs[c]c1C(F)(F)F + [H] | 119.2 |
| chloro | CC(=O)c1cscc1Cl | CC(=O)c1cs[c]c1Cl + [H] | 119.3 |
| formyl | CC(=O)c1cscc1C=O | CC(=O)c1cs[c]c1C=O + [H] | 119.7 |
| carbamoyl | CC(=O)c1cscc1C(N)=O | CC(=O)c1cs[c]c1C(N)=O + [H] | 119.8 |
| hydroxy | CC(=O)c1cscc1O | CC(=O)c1cs[c]c1O + [H] | 120.1 |
| fluoro | CC(=O)c1cscc1F | CC(=O)c1cs[c]c1F + [H] | 120.1 |
| carboxy | CC(=O)c1cscc1C(=O)O | CC(=O)c1cs[c]c1C(=O)O + [H] | 120.1 |
| methylsulfonyl | CC(=O)c1cscc1S(C)(=O)=O | CC(=O)c1cs[c]c1S(C)(=O)=O + [H] | 120.2 |
| nitro | CC(=O)c1cscc1[N+](=O)[O-] | CC(=O)c1cs[c]c1[N+](=O)[O-] + [H] | 120.2 |